# Computed reaction enthalpies from bond strengths (isolated molecules, 298.15 K, bond dissociation enthalpies in kcal/mol, machine-learned potential, ±0.5 kcal/mol)

C=CCC(=O)SC + N -> CSC(=O)CN + C=C: ΔH 10.9 kcal/mol
  broken: C-C in C=CCC(=O)SC 95.1, N-H in N 107.2
  formed: C-N in CSC(=O)CN 80.9, C-H in C=C 110.5

CC(S)=C=O + ClCl -> Cl + O=C=C(S)CCl: ΔH -28.0 kcal/mol
  broken: H-C in CC(S)=C=O 91.2, Cl-Cl in ClCl 57.8
  formed: H-Cl in Cl 103.0, C-Cl in O=C=C(S)CCl 74.0

COCOC(=O)C(C)N + C -> CC(C)N + COCOC=O: ΔH 9.5 kcal/mol
  broken: C-C in COCOC(=O)C(C)N 85.4, C-H in C 104.7
  formed: C-C in CC(C)N 83.2, C-H in COCOC=O 97.4